Computed heats of reaction (gas phase, 298.15 K, ±0.6 kcal/mol):

| reaction | type | reaction enthalpy (kcal/mol) | ΔG (kcal/mol) | log10 K |
| --- | --- | --- | --- | --- |
| N#CC1CCN(C#N)C1 + water (O) → N#CN1CCC(C(N)=O)C1 | addition of water to the C≡N bond | -19.3 | -7.6 | 5.6 |
| C[Si](C)(C)c1cc([SiH3])n[nH]1 + chlorine (ClCl) → C[Si](C)(C)c1[nH]nc([SiH3])c1Cl + hydrogen chloride (Cl) | chlorination of the aromatic ring | -28.5 | -27.7 | 20.3 |
| C=CCCCC(=O)OO + hydrogen bromide (Br) → O=C(CCCCCBr)OO | addition of hydrogen bromide to the C=C bond | -16.3 | -5.4 | 4.0 |
| CC=CN=[N+]=[N-] + hydrogen chloride (Cl) → CCC(Cl)N=[N+]=[N-] | addition of hydrogen chloride to the C=C bond | -12.4 | -1.5 | 1.1 |
| COC=CCCl + hydrogen chloride (Cl) → COCC(Cl)CCl | addition of hydrogen chloride to the C=C bond | -11.0 | -0.5 | 0.4 |
| C=C(C)Cc1cccc(CF)c1 + hydrogen bromide (Br) → CC(C)(Br)Cc1cccc(CF)c1 | addition of hydrogen bromide to the C=C bond | -18.9 | -7.2 | 5.3 |
| OCCC(=S)COC(F)(F)F + methane (C) → CCC(=S)COC(F)(F)F + methanol (CO) | exchange of groups with methane | 5.7 | 3.4 | -2.5 |
| O=P(O)(O)OCCO + water (O) → phosphoric acid (O=P(O)(O)O) + ethylene glycol (OCCO) | hydrolysis of the phosphate | 6.2 | 3.8 | -2.8 |